Calculated conformers of O=C(Nc1cncnc1)[C@H]1NCC[C@@H]2CCC[C@@H]21 (isolated molecules, atoms numbered as in the SMILES, hydrogens last, from a machine-learned potential, ±0.4 kJ/mol)

conformer: shape | ΔE (kJ/mol)
- 1: O1-C2-N3-C4 0°; C2-N3-C4-C5 1°; O1-C2-C10-N11 -157°; C2 on C10 axial; C15 on C14 equatorial; C17 on C18 axial; hydrogen bond N3-H···N11 2.08 Å | 0.00
- 2: O1-C2-N3-C4 -1°; C2-N3-C4-C5 177°; O1-C2-C10-N11 -149°; C2 on C10 equatorial; C15 on C14 axial; C17 on C18 equatorial; hydrogen bond N3-H···N11 2.10 Å | 8.37
- 3: O1-C2-N3-C4 -1°; C2-N3-C4-C5 -180°; O1-C2-C10-N11 -157°; hydrogen bond N3-H···N11 2.09 Å | 14.74
- 4: O1-C2-N3-C4 0°; C2-N3-C4-C5 2°; O1-C2-C10-N11 152°; hydrogen bond N3-H···N11 2.10 Å | 15.74
- 5: O1-C2-N3-C4 1°; C2-N3-C4-C5 -7°; O1-C2-C10-N11 -60°; C2 on C10 equatorial; C15 on C14 axial; C17 on C18 equatorial | 18.12